# Geometry (calculated, gas phase, Å, at the energy minimum)

18
C5H8O5
C 1.03 -2.01 1.64
C -1.23 0.83 -1.52
H -0.30 -0.38 2.12
C -0.57 2.16 -1.25
H 2.33 -0.81 0.91
O -0.19 2.55 -0.18
H -1.11 -1.75 1.39
O -0.47 2.87 -2.39
H 0.90 -2.53 2.58
O 2.20 -1.24 1.76
H -0.05 3.71 -2.16
O 0.89 -0.37 -0.64
H -2.26 1.00 -1.83
C -0.20 -1.16 1.36
O -1.29 0.05 -0.34
H -0.70 0.32 -2.32
H 1.13 -2.77 0.85
C -0.11 -0.47 0.03
SMILES: O=C(O)COC(=O)CCO

25
C10H10O5
C -1.16 -3.29 -1.21
C -1.31 1.23 0.94
H 0.04 -1.98 -2.42
H -1.81 1.94 1.60
H -2.39 -4.33 0.21
C -1.50 -1.07 0.44
C -0.56 -2.08 -1.53
C 1.94 2.85 0.57
C -0.73 -0.96 -0.71
C -1.92 -3.39 -0.05
H -1.03 -4.15 -1.86
H 2.42 2.56 1.50
C 2.54 2.05 -0.57
C -2.09 -2.29 0.77
O 0.96 0.63 1.57
H -0.22 -0.04 -0.98
H 4.20 1.70 -1.34
O 0.54 2.63 0.63
H 2.09 3.90 0.38
H -2.68 -2.34 1.67
O 1.92 1.37 -1.34
O 3.87 2.22 -0.60
C 0.19 1.41 1.10
H -1.58 1.47 -0.09
O -1.74 -0.05 1.32
SMILES: O=C(O)COC(=O)COc1ccccc1

13
C4H5FO3
O 0.55 0.52 -1.19
C 0.09 0.03 -0.20
F 2.68 -1.36 0.03
C -0.96 0.66 0.68
O 0.45 -1.18 0.29
H 1.40 -2.88 -0.14
H -1.78 -0.03 0.84
O -2.63 2.26 0.10
H -0.70 2.64 -0.30
H -0.50 0.86 1.65
H 1.40 -1.65 -1.47
C 1.48 -1.83 -0.40
C -1.46 1.96 0.11
SMILES: O=CCC(=O)OCF

14
C4H6O4
C -0.02 0.08 -0.08
C -0.53 -2.19 -0.01
H -0.90 -2.11 -1.03
H 0.35 1.38 1.54
H 1.27 -2.20 -0.62
H -1.22 1.62 0.80
H 1.39 2.34 -0.69
H -1.16 -2.82 0.60
O -0.14 3.60 -0.38
O 0.61 -0.11 -1.10
O -0.65 -0.88 0.59
C -0.18 1.42 0.58
C 0.41 2.54 -0.24
O 0.76 -2.67 0.05
SMILES: O=CCC(=O)OCO